Electron affinities of radicals (calculated, gas phase, 298.15 K, machine-learned potential, ±1.8 kJ/mol)

radical,anion,electron affinity (kJ/mol)
[O]C1CCN(S)C1,[O-]C1CCN(S)C1,217
OC1CCN([S])C1,OC1CCN([S-])C1,145
[O]C1CCNC1,[O-]C1CCNC1,193
OC1CC[N]C1,OC1CC[N-]C1,99